**Calculated conformers of OCSSC[C@@H]1CO1 (isolated molecules, atoms numbered as in the SMILES, hydrogens last, ±0.4 kJ/mol)**

| conformer | shape | energy above the lowest (kJ/mol) |
| --- | --- | --- |
| 1 | H9-O1-C2-S3 -72°; O1-C2-S3-S4 83°; C2-S3-S4-C5 -91°; S3-S4-C5-C6 106°; S4-C5-C6-C7 20°; hydrogen bond O1-H···O8 1.84 Å | 0.00 |
| 2 | H9-O1-C2-S3 -77°; O1-C2-S3-S4 86°; C2-S3-S4-C5 -96°; S3-S4-C5-C6 52°; S4-C5-C6-C7 132°; hydrogen bond O1-H···O8 1.94 Å | 1.79 |
| 3 | H9-O1-C2-S3 39°; O1-C2-S3-S4 62°; C2-S3-S4-C5 -75°; S3-S4-C5-C6 -42°; S4-C5-C6-C7 158°; hydrogen bond O1-H···O8 1.96 Å | 3.67 |
| 4 | H9-O1-C2-S3 70°; O1-C2-S3-S4 -58°; C2-S3-S4-C5 96°; S3-S4-C5-C6 70°; S4-C5-C6-C7 -98° | 11.87 |
| 5 | H9-O1-C2-S3 -59°; O1-C2-S3-S4 -76°; C2-S3-S4-C5 88°; S3-S4-C5-C6 -96°; S4-C5-C6-C7 -95° | 13.88 |

16
OCSSC[C@@H]1CO1 conformer 1, 0.00 kJ/mol
O 0.71 -1.67 1.54
C -0.66 -1.93 1.47
S -1.74 -0.49 1.78
S -1.79 0.45 -0.03
C -0.42 1.63 0.02
C 0.79 1.27 -0.80
C 0.76 0.32 -1.91
O 1.34 -0.04 -0.65
H 0.95 -1.17 0.75
H -0.96 -2.35 0.52
H -0.91 -2.62 2.28
H -0.14 1.76 1.06
H -0.81 2.58 -0.35
H 1.55 2.04 -0.83
H 1.48 0.42 -2.72
H -0.16 -0.19 -2.14

16
OCSSC[C@@H]1CO1 conformer 2, 1.79 kJ/mol
O -1.51 -1.12 -1.24
C -2.30 -1.05 -0.09
S -1.42 -1.29 1.50
S -0.74 0.57 1.93
C 0.98 0.58 1.32
C 1.09 0.12 -0.10
C 1.87 0.84 -1.11
O 0.44 0.96 -1.07
H -1.02 -0.30 -1.34
H -2.83 -0.11 -0.01
H -3.00 -1.88 -0.13
H 1.59 -0.05 1.97
H 1.29 1.62 1.42
H 0.91 -0.94 -0.26
H 2.26 0.30 -1.96
H 2.39 1.74 -0.82

16
OCSSC[C@@H]1CO1 conformer 3, 3.67 kJ/mol
O 0.03 -1.16 -1.71
C 1.35 -1.56 -1.50
S 2.16 -0.71 -0.11
S 1.03 -1.29 1.48
C -0.50 -0.32 1.32
C -0.30 1.12 0.94
C -1.39 1.87 0.31
O -0.28 1.41 -0.47
H -0.03 -0.20 -1.57
H 2.00 -1.33 -2.35
H 1.35 -2.63 -1.31
H -1.16 -0.80 0.60
H -0.95 -0.37 2.31
H 0.45 1.67 1.49
H -1.44 2.94 0.43
H -2.33 1.36 0.12

16
OCSSC[C@@H]1CO1 conformer 4, 11.87 kJ/mol
O -2.60 0.35 0.39
C -2.14 1.67 0.41
S -0.35 1.83 0.08
S 0.38 0.65 1.57
C 0.64 -0.94 0.74
C 1.78 -0.89 -0.23
C 1.53 -0.68 -1.65
O 1.84 -1.98 -1.15
H -2.24 -0.09 1.17
H -2.35 2.15 1.36
H -2.62 2.21 -0.40
H 0.85 -1.64 1.55
H -0.28 -1.26 0.24
H 2.73 -0.59 0.18
H 2.31 -0.24 -2.27
H 0.51 -0.55 -1.99